Computed heats of reaction (isolated molecules, 298.15 K, ±4 kJ/mol):

reaction,type,heat of reaction (kJ/mol)
CC12CNNC1CC(CCCC1CCC1)N2 + ClCl (chlorine) = CC12CNNC1CC(C(Cl)CCC1CCC1)N2 + Cl (hydrogen chloride),chlorination of a saturated carbon,-122.9
CC12CNNC1CC(CCCC1CCC1)N2 + C (methane) = CCC1CC2NNCC2(C)N1 + CCC1CCC1 (ethylcyclobutane),exchange of groups with methane,11.9